**Bonds broken and formed, calculated (gas phase, 298.15 K, bond dissociation enthalpies in kcal/mol, ±0.5 kcal/mol)**

C#Cc1nnncc1[N+](=O)[O-] + [H][H] (hydrogen) → C#C (acetylene) + O=[N+]([O-])c1cnnnc1; broken C-C in C#Cc1nnncc1[N+](=O)[O-] 131.5, H-H in [H][H] (hydrogen) 104.1; formed C-H in C#C (acetylene) 133.2, C-H in O=[N+]([O-])c1cnnnc1 110.2; ΔH 235.6 - 243.4 = -7.8 kcal/mol